Bond dissociation enthalpy by substituent (computed, isolated molecules, 298.15 K, machine-learned potential, ±0.02 eV)

{"substituent": "hydroperoxy", "molecule": "COCc1cccc(OO)c1", "product": "CO[CH]c1cccc(OO)c1 + [H]", "bond_dissociation_enthalpy_ev": 3.602}
{"substituent": "diazomethyl", "molecule": "COCc1cccc(C=[N+]=[N-])c1", "product": "CO[CH]c1cccc(C=[N+]=[N-])c1 + [H]", "bond_dissociation_enthalpy_ev": 3.606}
{"substituent": "phosphono", "molecule": "COCc1cccc(P(=O)(O)O)c1", "product": "CO[CH]c1cccc(P(=O)(O)O)c1 + [H]", "bond_dissociation_enthalpy_ev": 3.610}
{"substituent": "trifluoromethoxy", "molecule": "COCc1cccc(OC(F)(F)F)c1", "product": "CO[CH]c1cccc(OC(F)(F)F)c1 + [H]", "bond_dissociation_enthalpy_ev": 3.595}
{"substituent": "methyl", "molecule": "COCc1cccc(C)c1", "product": "CO[CH]c1cccc(C)c1 + [H]", "bond_dissociation_enthalpy_ev": 3.614}